Conformers of CC(C)c1nsc(OC(F)(F)F)n1 (calculated, gas phase, atoms numbered as in the SMILES, hydrogens last, machine-learned potential, ±0.4 kJ/mol):

{"conformer": "1", "shape": "C1-C2-C4-N5 -119°; S6-C7-O8-C9 -179°; C7-O8-C9-F10 61°", "delta_e_kj_per_mol": 0.0}
{"conformer": "2", "shape": "C1-C2-C4-N5 116°; S6-C7-O8-C9 -180°; C7-O8-C9-F10 -62°", "delta_e_kj_per_mol": 0.9}
{"conformer": "3", "shape": "C1-C2-C4-N5 -118°; S6-C7-O8-C9 0°; C7-O8-C9-F10 180°", "delta_e_kj_per_mol": 6.1}
{"conformer": "4", "shape": "C1-C2-C4-N5 62°; S6-C7-O8-C9 0°; C7-O8-C9-F10 61°", "delta_e_kj_per_mol": 10.2}